Vibrations of COC(=O)[C@@H]1N[C@H]2[C@@H](C)NN[C@]2(S(C)(=O)=O)[C@@H]1S(C)(=O)=O, C10H19N3O6S2, computed (isolated molecules, harmonic)

Frequencies (harmonic, cm-1): 31, 55, 71, 81, 90, 115, 138, 147, 153, 157, 168, 180, 188, 194, 208, 218, 229, 233, 248, 263, 277, 311, 350, 352, 368, 388, 396, 428, 464, 472, 510, 529, 539, 583, 620, 633, 657, 718, 719, 748, 770, 790, 821, 831, 843, 879, 885, 921, 949, 967, 976, 981, 989, 993, 1000, 1033, 1046, 1087, 1103, 1128, 1156, 1160, 1171, 1184, 1190, 1200, 1216, 1223, 1268, 1286, 1290, 1314, 1326, 1342, 1347, 1352, 1356, 1361, 1375, 1406, 1413, 1430, 1446, 1451, 1455, 1464, 1474, 1480, 1497, 1500, 1505, 1508, 1517, 1530, 1769, 3015, 3046, 3058, 3061, 3068, 3069, 3109, 3115, 3127, 3156, 3157, 3162, 3172, 3186, 3187, 3192, 3509, 3518, 3541
Zero-point energy: 201.0 kcal/mol
Entropy at 298.15 K (vibrations below 60 cm^-1 counted as 60): 629.5 J/(mol K)
Rotational constants (GHz): 0.420, 0.251, 0.213